## Reaction enthalpies from bond strengths (calculated, gas phase, 298.15 K, bond dissociation enthalpies in kJ/mol, ±2 kJ/mol)

CC(C)N1CCC([N+](=O)[O-])C1 + O (water) → CO (methanol) + CCN1CCC([N+](=O)[O-])C1
Broken: C-C in CC(C)N1CCC([N+](=O)[O-])C1 347, O-H in O (water) 496
Formed: C-O in CO (methanol) 384, C-H in CCN1CCC([N+](=O)[O-])C1 389
ΔH = 843 - 773 = 70 kJ/mol